## Conformers of NC(=O)[C@H]1CC[C@@H](C2CC2)CC1, computed (isolated molecules, atoms numbered as in the SMILES, hydrogens last, from a machine-learned potential, ±0.1 kcal/mol)

conformer: shape, ΔE (kcal/mol)
- 1: H13-N1-C2-O3 8°; N1-C2-C4-C5 -176°; C6-C7-C8-C9 -84°; C2 on C4 axial; C8 on C7 equatorial, 0.00
- 2: H13-N1-C2-O3 169°; N1-C2-C4-C5 -178°; C6-C7-C8-C9 47°; C2 on C4 axial; C8 on C7 equatorial, 1.49
- 3: H13-N1-C2-O3 176°; N1-C2-C4-C5 103°; C6-C7-C8-C9 -82°, 4.81
- 4: H13-N1-C2-O3 -173°; N1-C2-C4-C5 142°; C6-C7-C8-C9 -85°, 4.88
- 5: H13-N1-C2-O3 5°; N1-C2-C4-C5 76°; C6-C7-C8-C9 -85°, 5.14